## Bond strengths of O=C1CCC(C2CC2)CC1c1ccccc1 (computed, gas phase, 298.15 K, ±0.6 kcal/mol)

{"bond": "C-C", "radicals_formed": "O=C1CC[CH]CC1c1ccccc1 + [CH]1CC1", "bond_dissociation_enthalpy_kcal_per_mol": 98.5}
{"bond": "C-C", "radicals_formed": "O=C1[CH]CC(C2CC2)CC1 + [c]1ccccc1", "bond_dissociation_enthalpy_kcal_per_mol": 92.8}
{"bond": "C-H", "radicals_formed": "O=C1[CH]CC(C2CC2)CC1c1ccccc1 + [H]", "bond_dissociation_enthalpy_kcal_per_mol": 91.7}
{"bond": "C-H", "radicals_formed": "O=C1C[CH]C(C2CC2)CC1c1ccccc1 + [H]", "bond_dissociation_enthalpy_kcal_per_mol": 99.0}
{"bond": "C-H", "radicals_formed": "O=C1CC[C](C2CC2)CC1c1ccccc1 + [H]", "bond_dissociation_enthalpy_kcal_per_mol": 96.3}
{"bond": "C-H", "radicals_formed": "O=C1CCC([C]2CC2)CC1c1ccccc1 + [H]", "bond_dissociation_enthalpy_kcal_per_mol": 106.3}
{"bond": "C-H", "radicals_formed": "O=C1CCC(C2[CH]C2)CC1c1ccccc1 + [H]", "bond_dissociation_enthalpy_kcal_per_mol": 108.8}
{"bond": "C-H", "radicals_formed": "O=C1CCC(C2CC2)[CH]C1c1ccccc1 + [H]", "bond_dissociation_enthalpy_kcal_per_mol": 98.7}
{"bond": "C-H", "radicals_formed": "O=C1CCC(C2CC2)C[C]1c1ccccc1 + [H]", "bond_dissociation_enthalpy_kcal_per_mol": 83.4}
{"bond": "C-H", "radicals_formed": "O=C1CCC(C2CC2)CC1c1[c]cccc1 + [H]", "bond_dissociation_enthalpy_kcal_per_mol": 112.3}
{"bond": "C-H", "radicals_formed": "O=C1CCC(C2CC2)CC1c1c[c]ccc1 + [H]", "bond_dissociation_enthalpy_kcal_per_mol": 112.5}
{"bond": "C-H", "radicals_formed": "O=C1CCC(C2CC2)CC1c1cc[c]cc1 + [H]", "bond_dissociation_enthalpy_kcal_per_mol": 112.8}